**Heats of reaction, calculated (gas phase, 298.15 K, ±0.03 eV)**

| reaction | type | heat of reaction (eV) | ΔG (eV) | log10 K |
| --- | --- | --- | --- | --- |
| CN(C)C1(Cl)CCC1N ⇌ CN(C)C1=C(N)CC1 + hydrogen chloride, Cl | loss of hydrogen chloride | 0.888 | 0.382 | -6.5 |
| CC(C)(C)C(NC(=O)c1ccccc1)[N+](=O)[O-] + 3 hydrogen, [H][H] ⇌ CC(C)(C)C(N)NC(=O)c1ccccc1 + 2 water, O | reduction of the nitro group with hydrogen | -4.574 | -4.438 | 75.0 |
| Cc1ccc(C(=O)O)cc1 + methanol, CO ⇌ COC(=O)c1ccc(C)cc1 + water, O | esterification with methanol | -0.210 | -0.159 | 2.7 |